Computed geometry (gas phase, Å, at the energy minimum)

31
C11H20
C -0.22 -0.30 -1.33
C 0.24 0.55 -2.51
H -0.05 0.09 -3.46
C 0.34 -1.71 -1.19
H -1.56 1.63 0.13
H -0.56 -2.82 0.48
H 1.33 0.60 -2.49
H 0.38 -1.43 4.37
H 0.01 2.58 -3.21
H -1.32 -0.36 -1.37
C 0.38 -0.53 2.39
H 1.40 -1.70 -1.47
C -0.06 -1.59 3.39
C -0.35 1.95 -2.40
H -0.51 3.58 -0.99
H -1.33 -0.70 1.12
C -0.04 2.60 -1.05
C -0.23 -0.72 1.01
H 1.24 0.46 0.01
H 0.12 0.46 2.77
C 0.15 0.35 -0.00
H -0.19 2.20 1.07
H 0.24 -2.59 3.06
H -1.44 1.88 -2.51
H 1.12 -2.40 0.73
C -0.47 1.73 0.13
H 1.04 2.77 -0.98
C 0.18 -2.04 0.32
H -1.14 -1.59 3.50
H 1.47 -0.54 2.29
H -0.16 -2.43 -1.83
SMILES: CC[C@@H]1CC[C@@H]2CCCC[C@H]21

31
C11H20
C -0.60 -1.99 -1.34
C 1.43 -1.69 0.09
H 0.04 -0.55 -2.78
H -2.94 1.15 1.72
H 0.49 0.36 2.38
H -0.92 2.75 0.05
H -1.07 -2.60 -2.11
C -1.48 1.83 0.28
H -1.05 -0.19 0.77
H -2.11 1.63 -0.59
H 1.40 -2.57 -1.87
H 2.39 1.60 0.40
H 0.49 1.30 -1.35
C -0.49 0.69 0.45
H 0.82 -1.72 1.00
C 0.77 -2.55 -0.98
C 0.62 0.98 1.49
C -0.49 -0.55 -1.82
C 1.96 0.68 0.80
H -1.48 -0.14 -2.02
H 2.35 -0.21 -1.16
H -1.25 -2.05 -0.46
H -1.75 2.27 2.38
H 2.41 -2.10 0.36
H 0.68 -3.59 -0.63
H -3.05 2.88 1.36
H 2.70 0.23 1.47
H 0.58 2.02 1.83
C 1.60 -0.25 -0.36
C 0.27 0.35 -0.85
C -2.35 2.05 1.50
SMILES: CC[C@@H]1CC[C@H]2CCCC[C@H]21

39
C13H25N
H -0.28 0.06 -2.88
H 0.38 2.50 3.50
H 1.08 -2.00 -2.46
H -0.98 0.87 3.03
H -0.16 3.89 2.57
H 1.37 1.50 1.40
H 0.95 -2.66 0.17
H -1.77 -1.28 0.16
C -0.87 1.14 -0.43
H -0.52 1.91 -1.12
H 0.65 -0.65 1.88
C -0.42 -0.77 1.72
H 1.69 -0.98 -0.56
H -1.49 2.46 1.12
N 1.28 -0.06 -0.57
H -0.77 -1.54 2.42
C 0.59 3.11 2.62
H -1.55 -3.20 -1.50
C -0.01 -2.05 -2.45
C -0.68 -1.23 0.30
H 3.02 0.78 -1.32
H -2.23 0.36 1.90
H 1.87 0.38 -2.60
H -0.02 -4.05 -1.62
C -0.13 -2.63 0.01
C 0.61 2.28 1.34
H -1.68 -0.72 -2.18
H -1.93 1.00 -0.65
C 1.96 0.75 -1.57
H -0.32 -2.36 -3.45
H -0.56 -3.33 0.73
H 1.59 1.77 -1.54
H 1.56 3.59 2.78
C -0.47 -3.08 -1.41
H 0.90 2.92 0.51
C -0.75 1.65 1.02
C -0.59 -0.67 -2.13
C -1.15 0.54 2.00
C -0.18 -0.19 -0.73
SMILES: CC[C@@H]1CC[C@@H]2CCCC[C@@]2(NC)C1

39
C13H25N
H 3.29 -0.13 -0.07
C -0.18 -1.46 -2.08
C -1.63 -1.90 -2.34
H -1.66 -2.97 -2.54
H 1.54 0.58 1.54
H 0.50 3.53 1.18
H -1.47 -0.42 3.46
H 2.21 0.25 -1.40
C 0.13 -1.51 -0.58
H -3.57 -1.48 -1.48
H 1.73 -1.81 0.80
C 1.61 -1.47 -0.23
C -2.08 -0.27 -0.49
H -2.51 -2.38 -0.42
H 2.14 -2.19 -0.87
H 3.21 2.20 0.61
C 1.49 0.92 0.50
C -0.68 -0.41 0.16
H -2.79 0.05 0.27
H -2.25 0.55 2.21
H -1.23 -1.71 1.61
C 1.55 3.32 1.39
C 0.04 0.94 0.06
H -0.60 0.91 2.71
H -0.25 -2.47 -0.22
N -0.73 -0.84 1.56
C -1.30 0.10 2.52
H -2.00 -1.40 -3.24
H 2.09 4.27 1.34
C -2.54 -1.56 -1.15
H -0.55 1.68 0.61
H -0.01 -0.45 -2.45
H 0.52 -2.10 -2.62
H -2.06 0.52 -1.24
H 1.62 2.96 2.42
H 2.04 2.67 -0.61
C 2.24 -0.09 -0.36
C 2.14 2.30 0.42
H 0.01 1.26 -0.99
SMILES: CC[C@@H]1CC[C@@H]2CCCC[C@]2(NC)C1

39
C13H25N
C -0.41 0.36 0.53
H -4.18 -0.81 0.16
H -1.31 0.46 -2.83
H -1.00 1.86 -0.88
H 3.81 -0.29 0.75
C -2.32 -1.17 1.20
H -3.25 0.89 -1.42
H -3.04 1.35 0.27
C 1.10 0.42 0.23
H -0.45 1.94 3.54
H -1.00 -1.00 -1.92
C -2.72 0.64 -0.49
C -0.20 1.08 2.91
C -0.76 0.06 -1.98
H -2.57 -2.20 1.49
H 4.98 -0.71 -0.49
H 1.37 1.48 0.12
C -1.21 0.79 -0.72
H -0.55 2.24 1.28
H 3.28 -0.60 -2.25
H 1.04 -0.32 -3.13
H -0.53 -1.75 0.17
H 3.27 0.92 -1.37
H 3.68 -1.84 -0.08
H -2.60 -0.52 2.03
H 1.64 0.05 1.10
H -2.91 -1.49 -0.84
C 3.93 -0.78 -0.21
C 0.74 0.21 -2.22
C -3.11 -0.77 -0.04
C -0.82 -1.05 0.95
H 1.34 -1.38 -0.92
N -0.79 1.31 1.59
H 0.98 1.26 -2.38
C 1.54 -0.31 -1.03
C 3.04 -0.15 -1.28
H 0.89 0.97 2.91
H -0.25 -1.34 1.84
H -0.64 0.20 3.37
SMILES: CC[C@@H]1CC[C@H]2CCCC[C@@]2(NC)C1

34
C11H21NO
C -1.47 1.24 0.69
C -1.57 2.82 2.69
H 1.71 -2.58 0.23
H -1.85 2.90 3.74
C -1.82 -0.19 0.21
N -0.11 1.68 0.44
C -1.76 1.40 2.18
C 0.50 1.29 -0.83
C 2.15 -0.22 -1.99
H 0.51 -3.43 -0.74
C 1.21 -0.06 -0.80
H 1.22 2.05 -1.12
H 2.78 -3.40 -1.83
H -2.07 -0.16 -0.85
H -0.29 -1.29 -1.67
O 2.92 -1.40 -1.90
H 1.54 -2.62 -2.82
H -2.78 1.08 2.37
C 2.10 -2.55 -1.88
H -0.28 1.29 -1.60
H -0.54 3.15 2.58
H 1.56 -0.23 -2.92
H -1.11 0.71 2.74
H -2.20 3.51 2.12
H 0.49 1.37 1.19
C 0.29 -1.27 -0.73
H 1.85 -0.07 0.10
C -0.72 -1.23 0.42
C 1.14 -2.54 -0.70
H -2.14 1.93 0.16
H -1.18 -2.22 0.49
H -0.20 -1.07 1.36
H -2.73 -0.50 0.73
H 2.86 0.61 -2.04
SMILES: CC[C@@H]1CC[C@@H]2CCOC[C@H]2CN1